Distorted molecules, computed positions (Å), displacements from the relaxed shape (Å), forces (eV/Å, ±0.009) and work on the way back, half of force times distance (eV). Atoms in the order of the SMILES, hydrogens last

OC[C@H](Cl)Cc1ccccc1

Positions:
O1 2.32 -0.08 -1.88
C2 1.21 0.91 -1.90
C3 1.13 1.62 -0.56
Cl4 2.45 2.68 -0.42
C5 1.11 0.72 0.72
C6 -0.09 -0.19 0.77
C7 -0.08 -1.48 0.33
C8 -1.25 -2.26 0.35
C9 -2.39 -1.72 0.77
C10 -2.45 -0.40 1.20
C11 -1.36 0.34 1.28
H12 3.08 0.56 -1.80
H13 1.15 1.53 -2.66
H14 0.25 0.14 -1.87
H15 0.26 2.29 -0.61
H16 2.04 0.17 0.70
H17 1.15 1.29 1.59
H18 0.84 -1.86 -0.02
H19 -1.17 -3.21 -0.16
H20 -3.38 -2.35 0.75
H21 -3.40 -0.01 1.64
H22 -1.35 1.35 1.59

Displacements:
O1 -0.01 -0.07 -0.02
C2 0.01 0.08 -0.09
C3 0.03 0.02 -0.05
Cl4 -0.05 -0.06 0.01
C5 0.02 -0.01 -0.01
C6 0.04 -0.04 0.00
C7 0.01 -0.02 0.04
C8 -0.02 -0.01 0.07
C9 0.04 0.03 0.01
C10 0.04 0.04 -0.04
C11 -0.02 -0.01 0.03
H12 -0.02 0.01 -0.01
H13 -0.04 0.00 -0.01
H14 -0.07 -0.04 0.03
H15 0.05 0.05 -0.07
H16 0.04 0.05 -0.03
H17 0.03 -0.08 -0.02
H18 -0.01 -0.01 0.07
H19 0.01 0.06 -0.07
H20 -0.06 0.01 -0.01
H21 0.02 0.03 0.02
H22 0.04 -0.01 -0.04

Forces:
O1 0.43 3.36 -0.34
C2 -2.28 -7.20 4.93
C3 -1.68 -0.48 0.45
Cl4 2.05 1.48 0.15
C5 -0.30 -1.18 -2.42
C6 -1.55 0.95 0.82
C7 -0.04 0.43 0.31
C8 2.26 -0.71 -1.44
C9 -4.16 -1.17 0.25
C10 -3.79 -0.94 1.55
C11 4.57 0.68 -1.43
H12 -0.74 -1.58 -0.14
H13 0.20 2.61 -3.60
H14 2.16 2.17 -0.45
H15 -0.02 -0.49 0.17
H16 0.05 -0.35 -0.07
H17 -0.03 1.54 1.47
H18 0.59 -0.53 -0.42
H19 -0.33 -0.31 0.43
H20 1.97 1.30 0.03
H21 0.86 -0.36 -0.72
H22 -0.22 0.77 0.46

Work:
O1 0.12
C2 0.52
C3 0.04
Cl4 0.09
C5 -0.02
C6 0.05
C7 0.00
C8 0.07
C9 0.10
C10 0.13
C11 0.07
H12 0.00
H13 -0.01
H14 0.13
H15 0.02
H16 0.01
H17 0.08
H18 0.01
H19 0.03
H20 0.05
H21 0.00
H22 0.02

Sum of the work: 1.50 eV. Energy above the relaxed shape: 1.50 eV

C=C(C)[C@H](O)CC(N)=O

Positions:
C1 -1.44 1.41 -1.66
C2 -1.17 0.25 -1.06
C3 -1.94 -0.85 -0.60
C4 0.24 -0.10 -0.69
O5 0.49 -1.44 -1.09
C6 0.47 0.06 0.82
C7 1.91 -0.22 1.19
N8 2.36 0.41 2.31
O9 2.63 -0.97 0.55
H10 -0.65 2.09 -1.94
H11 -2.46 1.69 -1.90
H12 -2.26 -0.93 0.38
H13 -2.03 -1.70 -1.17
H14 -3.22 -0.39 -1.00
H15 0.92 0.58 -1.21
H16 1.38 -1.64 -0.77
H17 0.18 1.06 1.13
H18 -0.15 -0.66 1.35
H19 1.77 1.02 2.83
H20 3.29 0.21 2.63

Displacements:
C1 0.00 0.00 0.00
C2 0.00 0.00 0.00
C3 0.30 -0.11 0.09
C4 0.00 0.00 0.00
O5 0.00 0.00 0.00
C6 0.00 0.00 0.00
C7 0.00 0.00 0.00
N8 0.00 0.00 0.00
O9 0.00 0.00 0.00
H10 0.00 0.00 0.00
H11 0.00 0.00 0.00
H12 0.00 0.00 0.00
H13 0.00 0.00 0.00
H14 0.00 0.00 0.00
H15 0.00 0.00 0.00
H16 0.00 0.00 0.00
H17 0.00 0.00 0.00
H18 0.00 0.00 0.00
H19 0.00 0.00 0.00
H20 0.00 0.00 0.00

Forces:
C1 -0.47 -0.35 0.13
C2 3.09 0.64 0.08
C3 -8.01 2.69 -2.17
C4 1.07 0.80 -0.27
O5 0.05 0.03 -0.02
C6 0.00 0.01 -0.03
C7 0.05 -0.02 -0.01
N8 -0.02 -0.02 -0.04
O9 -0.02 0.02 0.03
H10 0.02 -0.10 0.05
H11 -0.05 -0.02 0.00
H12 0.43 -0.41 2.06
H13 0.82 -2.07 -0.91
H14 2.84 -1.21 1.01
H15 0.17 -0.04 0.04
H16 0.00 0.03 0.00
H17 0.00 0.00 0.01
H18 0.02 0.01 0.01
H19 -0.01 0.01 0.02
H20 0.02 0.00 0.00

Work:
C1 0.00
C2 0.00
C3 1.45
C4 0.00
O5 0.00
C6 0.00
C7 0.00
N8 0.00
O9 0.00
H10 0.00
H11 0.00
H12 0.00
H13 0.00
H14 0.00
H15 0.00
H16 0.00
H17 0.00
H18 0.00
H19 0.00
H20 0.00

Sum of the work: 1.45 eV. Energy above the relaxed shape: 1.87 eV